Acidities (computed, gas phase, 298.15 K, machine-learned potential, ±1.9 kJ/mol):

**NNc1cnco1**

ion formed: atom; deprotonation enthalpy (kJ/mol)
N[N-]c1cnco1: N; 1493
[NH-]Nc1cnco1: N; 1580

**NNc1cncs1**

N[N-]c1cncs1: N; 1478
[NH-]Nc1cncs1: N; 1561

**NNc1cnncc1Br**

N[N-]c1cnncc1Br: N; 1426
[NH-]Nc1cnncc1Br: N; 1508

**NNc1cnncn1**

N[N-]c1cnncn1: N; 1412
[NH-]Nc1cnncn1: N; 1505

**NNc1cnns1**

N[N-]c1cnns1: N; 1423
[NH-]Nc1cnns1: N; 1519

**NNc1cnsc1CO**

N[N-]c1cnsc1CO: N; 1474
NNc1cnsc1C[O-]: O; 1478